Computed enthalpies of isomers (isolated molecules, 298.15 K)

C7H15N2O3P (±2 kJ/mol):

isomer: enthalpy above the lowest of these (kJ/mol)
COC(=O)CNC(=O)[C@H](N)P(C)C: 0
COC(=O)[C@H](N)C(=O)NCP(C)C: 6

C9H16N2O (±0.9 kJ/mol):

O/N=C/[C@H]1CCC[C@H]2CCN[C@@H]21: 0
O/N=C/[C@H]1CCC[C@H]2CCN[C@H]21: 1
O/N=C/[C@H]1CCC[C@@H]2CCN[C@@H]21: 2
O/N=C/[C@H]1CCC[C@@H]2CCN[C@H]21: 7

C14H13FO (±1.1 kJ/mol):

C#CCC(=C)CO/C=C\c1ccc(F)cc1: 0
C#CCC(=C)CO/C=C/c1ccc(F)cc1: 3

C9H16 (±0.8 kJ/mol):

CC(C)[C@@H]1[C@H]2CCC[C@H]21: 0
CC(C)[C@H]1[C@H]2CCC[C@H]21: 16

C14H23N7O2S (±1.4 kJ/mol):

CSc1c[nH]nc1/C=N/[C@H]1C[C@@H]2O[C@@](/C=N/O)(NN)CCC[C@H]2N1: 0
CSc1c[nH]nc1/C=N/[C@H]1C[C@@H]2O[C@](/C=N\O)(NN)CCC[C@H]2N1: 12
CSc1c[nH]nc1/C=N/[C@H]1C[C@H]2O[C@](/C=N\O)(NN)CCC[C@H]2N1: 14
CSc1c[nH]nc1/C=N/[C@H]1C[C@@H]2O[C@@](/C=N\O)(NN)CCC[C@@H]2N1: 18

C6H8O2 (±0.8 kJ/mol):

CC(=O)/C=C/C(C)=O: 0
CC(=O)/C=C\C(C)=O: 18

C10H14N2O3S (±1.1 kJ/mol):

C[S@](=O)C[C@H](CN)c1ccc([N+](=O)[O-])cc1: 0
C[S@](=O)C[C@@H](CN)c1ccc([N+](=O)[O-])cc1: 7

C4H8N2O (±0.7 kJ/mol):

CC(=O)/N=C/CN: 0
CC(=O)/N=C\CN: 4